Proton affinities (computed, isolated molecules, 298.15 K, ±2 kJ/mol)

O=C(Nc1ccccc1)c1ccc(C(F)F)cc1

ion formed: atom; proton affinity (kJ/mol)
[OH+]=C(Nc1ccccc1)c1ccc(C(F)F)cc1: O; 899.0

CCSSCCCO

CCSSCCC[OH2+]: O; 854.0
CCS[SH+]CCCO: S; 847.0
CC[SH+]SCCCO: S; 829.9